Computed conformers of C#CCCSCC=O (isolated molecules, atoms numbered as in the SMILES, hydrogens last, ±0.1 kcal/mol)

conformer: shape | relative energy (kcal/mol)
- 1: C2-C3-C4-S5 -175°; C3-C4-S5-C6 -71°; C4-S5-C6-C7 -65°; S5-C6-C7-O8 105° | 0.00
- 2: C2-C3-C4-S5 56°; C3-C4-S5-C6 57°; C4-S5-C6-C7 62°; S5-C6-C7-O8 -102° | 0.07
- 3: C2-C3-C4-S5 66°; C3-C4-S5-C6 -94°; C4-S5-C6-C7 -70°; S5-C6-C7-O8 106° | 0.50
- 4: C2-C3-C4-S5 -180°; C3-C4-S5-C6 180°; C4-S5-C6-C7 -69°; S5-C6-C7-O8 106° | 0.71
- 5: C2-C3-C4-S5 173°; C3-C4-S5-C6 77°; C4-S5-C6-C7 -81°; S5-C6-C7-O8 118° | 0.92